Enthalpies of isomers (computed, isolated molecules, 298.15 K):

C7H15B2N5O4S (±0.013 eV)

isomer: ΔH relative to the lowest isomer listed (eV)
CN1S[C@@H](N(C)c2nnc[nH]2)[C@H](B(O)O)[C@H]1B(O)O: 0.277
CN1S[C@@H](N(C)c2nnc[nH]2)[C@@H](B(O)O)[C@@H]1B(O)O: 0.026
CN1S[C@@H](N(C)c2nnc[nH]2)[C@@H](B(O)O)[C@H]1B(O)O: 0.005
CN1S[C@@H](N(C)c2nnc[nH]2)[C@H](B(O)O)[C@@H]1B(O)O: 0.000

C7H10O2S (±0.009 eV)

CSCC(=O)/C=C\CC=O: 0.000
CSCC(=O)/C=C/CC=O: 0.007

C12H17N (±0.02 eV)

Cc1ccc(N(C)C)c(C2CC2)c1: 0.828
CC(C)(C)c1cccc(C2CC2)n1: 0.217
CC(C)(C)c1cnccc1C1CC1: 0.587
CC(C)(C)c1ccc(C2CC2)nc1: 0.235
C=Cc1cc(N)ccc1C(C)(C)C: 0.000
CC(C)(C)c1cncc(C2CC2)c1: 0.374
CC(C)(C)c1ccc(C2CC2)cn1: 0.259
CC(C)(C)c1ccncc1C1CC1: 0.614